Electron affinities of radicals, computed (isolated molecules, 298.15 K, ±1.9 kJ/mol)

radical: anion | electron affinity (kJ/mol)
O=C(OCS)[C](O)O: O=C(OCS)[C-](O)O | 124.0
[O]CC=CC1CCC1: [O-]CC=CC1CCC1 | 193.5
[CH2]C(=O)C=CCC=C: C=CCC=CC([CH2-])=O | 197.5
[CH2]C(=O)c1cccc(C(C)C)c1: [CH2-]C(=O)c1cccc(C(C)C)c1 | 199.2
CC(C)(C)c1ncccc1C[O]: CC(C)(C)c1ncccc1C[O-] | 232.6
[O]CN=CC[N+](=O)[O-]: O=[N+]([O-])CC=NC[O-] | 265.9
O=C(OC[S])C(O)O: O=C(OC[S-])C(O)O | 278.1
[O]C(O)C(=O)OCS: O=C(OCS)C([O-])O | 288.1